## Conformers, calculated (isolated molecules, atoms numbered as in the SMILES, hydrogens last, from a machine-learned potential, ±0.004 eV)

### C[C@H]1C[C@@H](S(C)(=O)=O)CC[C@@H]1C(C)(C)C

conformer: shape | ΔE (eV)
- 1: C3-C4-S5-C6 -175°; C10-C11-C12-C13 155°; C1 on C2 equatorial; S5 on C4 equatorial; C12 on C11 equatorial | 0.000
- 2: C3-C4-S5-C6 -62°; C10-C11-C12-C13 -82°; C1 on C2 equatorial; S5 on C4 equatorial; C12 on C11 equatorial | 0.002
- 3: C3-C4-S5-C6 64°; C10-C11-C12-C13 -82°; C1 on C2 equatorial; S5 on C4 equatorial; C12 on C11 equatorial | 0.011
- 4: C3-C4-S5-C6 -171°; C10-C11-C12-C13 50° | 0.114

### C=C(C)c1cc(-c2ccc(C)cc2)no1

- 1: C1-C2-C4-C5 -179°; C5-C6-C7-C8 -175° | 0.000
- 2: C1-C2-C4-C5 0°; C5-C6-C7-C8 173° | 0.043

### CC(C)[C@H](C#N)CC(=O)O

- 1: C1-C2-C4-C5 60°; C2-C4-C7-C8 -68°; C4-C7-C8-O9 -20°; C7-C8-O10-H21 177° | 0.000
- 2: C1-C2-C4-C5 -62°; C2-C4-C7-C8 -164°; C4-C7-C8-O9 20°; C7-C8-O10-H21 -178° | 0.023
- 3: C1-C2-C4-C5 -60°; C2-C4-C7-C8 -87°; C4-C7-C8-O9 -23°; C7-C8-O10-H21 177° | 0.040
- 4: C1-C2-C4-C5 -57°; C2-C4-C7-C8 -173°; C4-C7-C8-O9 24°; C7-C8-O10-H21 -178° | 0.056
- 5: C1-C2-C4-C5 -169°; C2-C4-C7-C8 -166°; C4-C7-C8-O9 20°; C7-C8-O10-H21 -178° | 0.059

### N[C@H]1C[C@@H]1/C=C/CF

- 1: H9-N1-C2-C3 -157°; C3-C4-C5-C6 9°; C5-C6-C7-F8 -121° | 0.000
- 2: H9-N1-C2-C3 -156°; C3-C4-C5-C6 -89°; C5-C6-C7-F8 -118° | 0.015
- 3: H9-N1-C2-C3 77°; C3-C4-C5-C6 19°; C5-C6-C7-F8 120° | 0.086
- 4: H9-N1-C2-C3 -24°; C3-C4-C5-C6 -89°; C5-C6-C7-F8 -119° | 0.105
- 5: H9-N1-C2-C3 70°; C3-C4-C5-C6 -91°; C5-C6-C7-F8 122° | 0.114